Computed isomers (isolated molecules, 298.15 K):

C11H9N3O2 (±0.3 kcal/mol):

isomer: ΔH relative to the lowest isomer listed (kcal/mol)
Oc1ccc(/C=N/c2cncnc2O)cc1: 0.0
Oc1ccc(/C=N\c2cncnc2O)cc1: 4.7

C13H16N8OS2 (±1 kcal/mol):

NNc1cnc(/N=C/c2nncs2)c(NC(=O)[C@H]2CCCCS2)n1: 0.0
CNc1nnnc(C)c1[C@H](C#N)Cc1cc(N[C@H](S)C(N)=O)sn1: 1.2
CNCNc1ncnnc1CSc1cn[nH]c1[C@H](O)c1cnsc1: 18.3

C12H17N3O3S3 (±0.3 kcal/mol):

CO[C@]1(S(C)(=O)=O)[C@H](SC)CS[C@@]1(C)C#Cc1ncn[nH]1: 0.0
CO[C@]1(S(C)(=O)=O)[C@H](SC)CS[C@]1(C)C#Cc1ncn[nH]1: 3.1
CO[C@]1(S(C)(=O)=O)[C@@H](SC)CS[C@@]1(C)C#Cc1ncn[nH]1: 4.2
CO[C@]1(S(C)(=O)=O)[C@@H](SC)CS[C@]1(C)C#Cc1ncn[nH]1: 5.3

C4H6F2S (±0.3 kcal/mol):

CC(=S)CC(F)F: 0.0
FC(F)C/C=C\S: 2.7
FC(F)[C@H]1C[C@@H]1S: 10.6

C15H26BrN3O3S (±0.3 kcal/mol):

NC(=O)[C@H]1OCN[C@H]2CCS[C@H](C[C@@H]3CCC[C@@H](NO)C3)[C@@]21Br: 0.0
NC(=O)[C@H]1OCN[C@H]2CCS[C@@H](C[C@@H]3CCC[C@H](NO)C3)[C@]21Br: 2.0
NC(=O)[C@H]1OCN[C@@H]2CCS[C@H](C[C@H]3CCC[C@H](NO)C3)[C@]21Br: 6.1

C4H4O5 (±0.19 kcal/mol):

O=C(O)[C@H]1O[C@@H]1C(=O)O: 0.0
O=C(O)[C@@H]1O[C@@H]1C(=O)O: 0.3

C5H8N2 (±0.3 kcal/mol):

C/C(C#N)=C/CN: 0.0
N#CC[C@H]1C[C@H]1N: 8.0
N#CC[C@H]1CCN1: 11.1
C#CC/C(N)=N/C: 26.5
C#C[C@H]1N[C@@H]1CN: 50.5

C8H11F4NO2 (±0.2 kcal/mol):

CC(=O)N[C@H]1C[C@@H](OC(F)(F)F)C[C@@H]1F: 0.0
CC(=O)N[C@H]1C[C@H](OC(F)(F)F)C[C@H]1F: 0.4
CC(=O)N[C@H]1C[C@@H](OC(F)(F)F)C[C@H]1F: 0.8
CC(=O)N[C@H]1C[C@H](OC(F)(F)F)C[C@@H]1F: 0.8